Electron affinities of radicals, computed (isolated molecules, 298.15 K, from a machine-learned potential, ±3 kJ/mol):

| radical | anion | electron affinity (kJ/mol) |
| --- | --- | --- |
| CC[N]c1ccccc1 | CC[N-]c1ccccc1 | 158 |
| CCCOC(=O)[CH]c1ccc(C)cc1 | CCCOC(=O)[CH-]c1ccc(C)cc1 | 185 |
| CC(C)(C)C([CH]C=O)CC(=O)O | CC(C)(C)C([CH-]C=O)CC(=O)O | 283 |
| CC(C)(C)C([CH]C(=O)O)CC=O | CC(C)(C)C([CH-]C(=O)O)CC=O | 211 |
| CC(C)(C)C(CC=O)CC([O])=O | CC(C)(C)C(CC=O)CC(=O)[O-] | 357 |
| O=C[CH]C(COC(F)(F)F)c1ccccc1 | O=C[CH-]C(COC(F)(F)F)c1ccccc1 | 236 |
| [CH2]S(=O)(=O)c1ccc(SC)o1 | [CH2-]S(=O)(=O)c1ccc(SC)o1 | 247 |
| [CH2]S(=O)(=O)C1C(=O)NC(=O)C1Cc1ccccc1 | [CH2-]S(=O)(=O)C1C(=O)NC(=O)C1Cc1ccccc1 | 267 |
| CS(=O)(=O)[C]1C(=O)NC(=O)C1Cc1ccccc1 | CS(=O)(=O)[C-]1C(=O)NC(=O)C1Cc1ccccc1 | 326 |
| CS(=O)(=O)C1C(=O)[N]C(=O)C1Cc1ccccc1 | CS(=O)(=O)C1C(=O)[N-]C(=O)C1Cc1ccccc1 | 457 |
| CS(=O)(=O)C1[C](Cc2ccccc2)C(=O)NC1=O | CS(=O)(=O)C1C(=O)NC(=O)[C-]1Cc1ccccc1 | 260 |
| O=C[C](O)Cl | O=C[C-](O)Cl | 166 |
| COC(=O)[CH]OC(=O)C(O)Cc1ccccc1 | COC(=O)[CH-]OC(=O)C(O)Cc1ccccc1 | 205 |
| COC(=O)COC(=O)[C](O)Cc1ccccc1 | COC(=O)COC(=O)[C-](O)Cc1ccccc1 | 143 |
| COC(=O)COC(=O)C([O])Cc1ccccc1 | COC(=O)COC(=O)C([O-])Cc1ccccc1 | 261 |
| C[C](C(=O)Nc1ccncn1)[Si](C)(C)C | C[C-](C(=O)Nc1ccncn1)[Si](C)(C)C | 232 |
| CC(C(=O)[N]c1ccncn1)[Si](C)(C)C | CC(C(=O)[N-]c1ccncn1)[Si](C)(C)C | 339 |
| CCOC(NB([O])O)(c1sc(C)c(C)c1C(=O)C(N)=O)P(C)CF | CCOC(NB([O-])O)(c1sc(C)c(C)c1C(=O)C(N)=O)P(C)CF | 366 |
| CCOC(NB(O)O)(c1sc(C)c(C)c1C(=O)C([NH])=O)P(C)CF | CCOC(NB(O)O)(c1sc(C)c(C)c1C(=O)C([NH-])=O)P(C)CF | 387 |